## Enthalpies of homolysis of CC(=O)Nc1cnccc1O, calculated (isolated molecules, 298.15 K, machine-learned potential, ±0.02 eV)

| bond | radicals formed | enthalpy of homolysis (eV) |
| --- | --- | --- |
| C-C | [CH3] + O=[C]Nc1cnccc1O | 3.997 |
| C-N | C[C]=O + [NH]c1cnccc1O | 3.501 |
| C-N | CC([NH])=O + Oc1[c]cncc1 | 4.956 |
| C-O | CC(=O)Nc1[c]ccnc1 + [OH] | 5.078 |
| C-H | [CH2]C(=O)Nc1cnccc1O + [H] | 4.254 |
| N-H | CC(=O)[N]c1cnccc1O + [H] | 4.124 |
| C-H | CC(=O)Nc1[c]nccc1O + [H] | 4.589 |
| C-H | CC(=O)Nc1cn[c]cc1O + [H] | 4.709 |
| C-H | CC(=O)Nc1cnc[c]c1O + [H] | 5.002 |
| O-H | CC(=O)Nc1cnccc1[O] + [H] | 3.853 |